Isomers of C6H8N2O (calculated, isolated molecules, 298.15 K, ±1.7 kJ/mol)

isomer,relative enthalpy (kJ/mol)
CC(=O)c1nc(C)c[nH]1,0
CC(=O)c1c[nH]c(C)n1,4
CCc1nc(C=O)c[nH]1,37
C=Cc1c[nH]c(CO)n1,92
C=Cc1c[nH]c(OC)n1,111
C=Cc1nc(OC)c[nH]1,127